## Enthalpies of isomers (calculated, isolated molecules, 298.15 K)

### C11H21N3O3S (±0.3 kcal/mol)

isomer: ΔH relative to the lowest isomer listed (kcal/mol)
- CN[C@@H]1CC[C@H](/C=N/[C@H]2C[C@@H](O)[C@@H]2S(N)(=O)=O)C1: 0.1
- CN[C@@H]1CC[C@H](/C=N\[C@@H]2C[C@@H](O)[C@@H]2S(N)(=O)=O)C1: 3.7
- CN[C@@H]1CC[C@@H](/C=N\[C@H]2C[C@H](O)[C@H]2S(N)(=O)=O)C1: 3.1
- CN[C@@H]1CC[C@@H](/C=N/[C@@H]2C[C@H](O)[C@H]2S(N)(=O)=O)C1: 0.0

### C11H19NO3 (±0.2 kcal/mol)

- COC(=O)[C@@H]1CC[C@H]2CCOC[C@@]2(N)C1: 2.4
- COC(=O)[C@@H]1CC[C@@H]2CCOC[C@]2(N)C1: 1.0
- COC(=O)[C@@H]1CC[C@H]2CCOC[C@]2(N)C1: 0.0
- COC(=O)[C@@H]1CC[C@@H]2CCOC[C@@]2(N)C1: 0.6

### C7H10O (±0.4 kcal/mol)

- CC/C=C/C=C/C=O: 0.0
- C=C(C)/C=C/C=C/O: 6.1
- C=C/C=C/C=C/OC: 18.5
- C/C=C/C=C/C=C/O: 6.6
- C=C/C=C/C=C/CO: 12.7
- C=CC/C=C/C=C/O: 14.0

### C7H16N2 (±0.19 kcal/mol)

- CC(C)C/C=N\CCN: 3.3
- CC(C)C/C=N/CCN: 0.0

### C20H25NO (±0.9 kcal/mol)

- C=Cc1cc2ccc(C(=O)CC(C)(C)C)cc2cc1N(C)C: 19.4
- C(#CC1(Oc2ccccn2)CCCC1)[C@@H]1CCC[C@@H]2CC[C@@H]21: 65.4
- c1cc2cc3c(cc2cc1N[C@@H]1CCCOCC1)CCCC3: 10.7
- CC(=O)c1ccc2cccc(CCC[C@@H]3CCCCN3)c2c1: 2.1
- ON/C(=C/C1CCCCCCC1)c1cccc2ccccc12: 53.6
- C[C@@H](Oc1ccc2cccnc2c1)[C@@H]1CC[C@H]2CCC[C@@H]2C1: 3.7
- CO[C@@]1(Cc2ccccc2)CCC[C@@H](C)c2ccncc2C1: 18.2
- Cc1cccc2cc(C[C@@H]3CCC[C@@H]4CCOC[C@H]43)ncc12: 0.0
- c1ccc2c(O[C@@H]3CC[C@H]4NCCCCC[C@H]43)cccc2c1: 15.7

### C10H8N6OS (±0.8 kcal/mol)

- CSc1nccc2nc(Nc3cncnn3)oc12: 20.4
- OCc1c(/C=C/n2ncnn2)cnc2nscc12: 47.4
- N#Cc1cnc(N(N)C(=O)Nc2ccccn2)s1: 0.0